Electron affinities of radicals (computed, gas phase, 298.15 K, ±0.5 kcal/mol)

radical,anion,electron affinity (kcal/mol)
C=CC=C(C=O)C[NH],C=CC=C(C=O)C[NH-],36.8
O=C1[CH]CC(C2CO2)N1,O=C1[CH-]CC(C2CO2)N1,37.9
O=C[C]1CCC(C(F)(F)F)CC1,O=C[C-]1CCC(C(F)(F)F)CC1,44.4
[CH2]S(=O)C1C=CCOO1,[CH2-]S(=O)C1C=CCOO1,45.0
[NH]c1ccc2cccc(C=O)c2c1,[NH-]c1ccc2cccc(C=O)c2c1,52.7
COC(=O)C1=Cc2cccc(C3CC3)c2[N]1,COC(=O)c1cc2cccc(C3CC3)c2[n-]1,65.7
O=C1CCC(C2CO2)[N]1,O=C1CCC(C2CO2)[N-]1,66.9
CCc1cccnc1P([O])(=O)O,CCc1cccnc1P(=O)([O-])O,97.6